## Computed geometry (gas phase, Å, at the energy minimum)

### CS[C@H]1COC(=O)[C@H]1[S@@](C)=O, C6H10O3S2

Rotational constants (GHz): 1.176, 0.753, 0.587

21
CS[C@H]1COC(=O)[C@H]1[S@@](C)=O
H -0.7850 -2.3788 1.1678
C 1.4206 1.4541 0.8966
C 0.4183 0.3345 1.1781
H 2.2671 1.0940 0.3150
H -1.4945 0.0837 0.0798
H 0.2501 -3.1560 2.3734
C -0.4577 0.3754 -0.0763
O 0.6965 2.4098 0.1032
C -0.3632 1.8357 -0.4937
H -0.6612 -0.8781 -3.5322
S 0.2244 -0.7111 -1.3852
H -0.1992 0.6098 2.0352
S 1.2797 -1.1961 1.5659
O 1.5094 -0.1075 -1.8042
H -0.7021 -1.7348 2.8320
O -1.0997 2.4273 -1.2287
H -1.9629 -0.6529 -2.3351
H -0.9779 0.7517 -2.8582
C -0.9782 -0.3159 -2.6570
C -0.1397 -2.2026 2.0264
H 1.7552 1.9579 1.7973

### CS[C@H]1COC(=O)[C@@H]1[S@](C)=O, C6H10O3S2

Rotational constants (GHz): 1.382, 0.635, 0.572

21
CS[C@H]1COC(=O)[C@@H]1[S@](C)=O
S -2.1439 -1.6058 0.0669
H -3.8271 -0.3622 -0.9879
H 1.2592 -1.6764 -1.3714
C 0.0500 0.0441 0.6012
C -2.7475 -0.2418 -0.9462
O 2.6064 -0.6976 0.5712
C 0.2550 0.9085 -0.6276
H -0.6724 0.4861 1.2850
O 0.3429 0.1298 -1.7185
H -2.3469 -0.2857 -1.9560
S 1.6080 -0.1823 1.5373
O 0.3214 2.1045 -0.6679
H 2.1329 2.0580 0.8950
C -0.3609 -1.3123 0.0322
H -2.5217 0.7246 -0.4998
H 0.0583 -2.1407 0.6039
H 2.9147 1.5319 2.4194
C 1.9949 1.5394 1.8397
H 1.1897 1.9920 2.4161
C 0.2530 -1.2643 -1.3720
H -0.3661 -1.7498 -2.1204

### CS[C@H]1COC(=O)[C@H]1c1cccs1, C9H10O2S2

Rotational constants (GHz): 1.008, 0.519, 0.453

23
CS[C@H]1COC(=O)[C@H]1c1cccs1
H 2.9862 -1.2884 2.5542
H -0.0862 1.2466 -2.2180
H 4.5267 -0.1239 0.7729
C 2.6339 -0.6334 1.7728
O -2.5047 0.8227 -0.0552
S -0.2242 -1.0413 -1.8814
H -2.6885 0.3360 -2.0369
C -0.1815 1.1232 -0.0357
H -2.2769 2.0361 -1.7042
C -2.0912 0.9994 -1.4188
H -1.0369 -3.0098 -0.9116
H -0.7943 -1.7930 0.3482
C 1.0793 0.5558 0.5236
H 0.4596 -0.6247 2.2134
O -1.5523 0.7194 1.9619
H -0.1040 2.2178 -0.0684
C -1.1746 -1.9616 -0.6569
C 3.4572 -0.0400 0.8619
C 1.2666 -0.2885 1.5821
S 2.5781 0.9396 -0.2319
C -0.5990 0.6705 -1.4493
C -1.4395 0.8594 0.7807
H -2.2339 -1.7220 -0.7032